Calculated positions (Å) and forces (meV/Å, ±9), distorted molecules. Atoms in the order of the SMILES, hydrogens last

CCCC(=O)/N=C/N(C)C:

Energy above the relaxed shape: 6082 meV

{"atoms": ["C", "C", "C", "C", "O", "N", "C", "N", "C", "C", "H", "H", "H", "H", "H", "H", "H", "H", "H", "H", "H", "H", "H", "H"],
 "positions": [[-2.419, -2.037, -2.247], [-2.569, -1.996, -0.889], [-1.354, -1.805, 0.142], [-0.989, -0.3, -0.025], [-1.688, 0.692, -0.645], [0.348, -0.084, 0.596], [0.7, 1.148, 0.369], [1.836, 1.59, 0.73], [2.402, 3.076, 0.654], [2.649, 0.747, 1.65], [-1.478, -2.744, -2.439], [-3.249, -2.365, -2.847], [-1.989, -1.117, -2.64], [-2.94, -3.018, -0.459], [-3.498, -1.399, -0.566], [-0.585, -2.261, -0.116], [-1.565, -1.906, 1.23], [0.136, 1.923, -0.392], [2.562, 3.489, 1.422], [1.622, 3.339, -0.183], [3.247, 2.912, 0.105], [3.748, 0.653, 1.234], [2.306, -0.133, 1.887], [2.862, 1.347, 2.768]],
 "forces": [[4928.0, -1149.0, -5148.0], [-3567.0, -2459.0, 9154.0], [-8281.0, 7504.0, 81.0], [-106.0, 4050.0, -1211.0], [3218.0, -5625.0, 3183.0], [-3449.0, 283.0, -1440.0], [-2829.0, 1476.0, -3469.0], [5373.0, 1892.0, 4166.0], [-6694.0, -8900.0, -13327.0], [4968.0, 6758.0, 878.0], [-1984.0, 834.0, -135.0], [-283.0, -101.0, 10.0], [-521.0, 398.0, -183.0], [335.0, 1062.0, -1216.0], [1725.0, -136.0, -292.0], [6893.0, -4503.0, -2203.0], [-277.0, -318.0, -954.0], [771.0, -2097.0, 2103.0], [1144.0, 5771.0, 10857.0], [1417.0, 1166.0, 2130.0], [2503.0, -88.0, -1162.0], [-2175.0, 130.0, 579.0], [-2257.0, -4513.0, 745.0], [-850.0, -1436.0, -3147.0]]}

C=C[C@H](S/C=C/c1ccc(N)cc1)[C@@H]1CO1:

Energy above the relaxed shape: 4854 meV

{"atoms": ["C", "C", "C", "S", "C", "C", "C", "C", "C", "C", "N", "C", "C", "C", "C", "O", "H", "H", "H", "H", "H", "H", "H", "H", "H", "H", "H", "H", "H", "H", "H"],
 "positions": [[-2.17, -1.842, -2.72], [-1.423, -2.786, -2.255], [-1.378, -3.281, -0.915], [-2.001, -2.139, 0.383], [-1.079, -0.835, 0.237], [-0.649, 0.127, 1.286], [-0.054, 1.288, 1.322], [0.25, 1.863, 2.396], [1.052, 3.04, 2.586], [1.198, 3.865, 1.447], [1.901, 4.952, 1.371], [0.777, 3.246, 0.232], [0.078, 2.085, 0.126], [0.172, -3.536, -0.518], [1.283, -2.734, -1.211], [1.114, -4.027, -1.581], [-2.362, -1.607, -3.754], [-2.894, -1.281, -2.046], [-0.865, -3.332, -2.99], [-1.798, -4.185, -0.771], [-0.984, -0.414, -0.815], [-1.103, -0.28, 2.258], [0.323, 1.227, 3.383], [1.311, 3.516, 3.393], [2.533, 5.203, 2.086], [2.326, 5.313, 0.476], [0.905, 3.704, -0.771], [-0.295, 1.593, -0.834], [0.46, -3.88, 0.522], [1.015, -1.878, -1.794], [2.23, -2.631, -0.47]],
 "forces": [[-3574.0, 2866.0, 436.0], [462.0, -1206.0, -1698.0], [4884.0, 2414.0, 2349.0], [-2644.0, -3551.0, 930.0], [3890.0, 7812.0, -123.0], [-6112.0, -11115.0, -553.0], [-508.0, 3166.0, -7803.0], [4892.0, 2441.0, 10928.0], [-2901.0, -695.0, -6397.0], [-939.0, -5294.0, -753.0], [2831.0, 4694.0, -1881.0], [-864.0, 786.0, -2461.0], [232.0, -1733.0, -48.0], [1296.0, 912.0, -740.0], [1364.0, 481.0, 4803.0], [-1671.0, -1434.0, -262.0], [667.0, -132.0, -263.0], [1144.0, -692.0, -663.0], [531.0, -419.0, -60.0], [-2020.0, -2830.0, 413.0], [313.0, -802.0, 1137.0], [1241.0, 644.0, -897.0], [-893.0, 1041.0, -1845.0], [1258.0, 1438.0, 5097.0], [202.0, 16.0, 1099.0], [-1336.0, -1083.0, 1256.0], [263.0, 433.0, 984.0], [774.0, 1270.0, 1236.0], [-785.0, 163.0, -1460.0], [43.0, 66.0, -786.0], [-2041.0, 343.0, -1975.0]]}